**Calculated reaction enthalpies from bond strengths (isolated molecules, 298.15 K, bond dissociation enthalpies in kJ/mol, from a machine-learned potential, ±2 kJ/mol)**

O=Cc1cscc1[N+](=O)[O-] + Cl (hydrogen chloride) → O=Cc1c([N+](=O)[O-])csc1Cl + [H][H] (hydrogen): ΔH 93.6 kJ/mol
  broken: C-H in O=Cc1cscc1[N+](=O)[O-] 502.4, Cl-H in Cl (hydrogen chloride) 431.1
  formed: C-Cl in O=Cc1c([N+](=O)[O-])csc1Cl 404.5, H-H in [H][H] (hydrogen) 435.4

O=[N+]([O-])c1ccsc1 + S (hydrogen sulfide) → Sc1ccsc1 + O=[NH+][O-]: ΔH 24.7 kJ/mol
  broken: C-N in O=[N+]([O-])c1ccsc1 312.5, S-H in S (hydrogen sulfide) 380.5
  formed: C-S in Sc1ccsc1 373.8, N-H in O=[NH+][O-] 294.5